Computed electron affinities of radicals (gas phase, 298.15 K, ±0.018 eV):

radical	anion	electron affinity (eV)
O=C[CH]C1CC1	O=C[CH-]C1CC1	1.608